## Bond lengths and angles (computed, isolated molecules, atoms numbered as in the SMILES, hydrogens last)

### C=C(/C=C/Br)C(=O)O

bond,length (Å)
C1=C2,1.344
C2-C3,1.463
C3=C4,1.335
C4-Br5,1.881
C2-C6,1.489
C6=O7,1.206
C6-O8,1.348

angle,value (degrees)
C1-C2-C3,120.0
C1-C2-C6,119.5
C3-C2-C6,120.5
C2-C3-C4,127.0
C3-C4-Br5,120.7
C2-C6-O7,125.3
C2-C6-O8,113.0
O7-C6-O8,121.7

### CCC[C@H](C(C)=O)C(=O)NCOC

bond,length (Å)
C1-C2,1.522
C2-C3,1.525
C3-C4,1.545
C4-C5,1.518
C5-C6,1.502
C5=O7,1.215
C4-C8,1.526
C8=O9,1.220
C8-N10,1.355
N10-C11,1.441
C11-O12,1.402
O12-C13,1.415

angle,value (degrees)
C1-C2-C3,113.6
C2-C3-C4,114.1
C3-C4-C5,107.4
C3-C4-C8,110.1
C5-C4-C8,115.6
C4-C5-C6,116.1
C4-C5-O7,122.0
C6-C5-O7,121.8
C4-C8-O9,120.0
C4-C8-N10,116.0
O9-C8-N10,124.0
C8-N10-C11,122.7
N10-C11-O12,113.5
C11-O12-C13,112.6